# Geometry and vibrations, calculated (gas phase, Å, at the energy minimum)

## C1CC[C@@H]2N[C@@H]3NCNC[C@H]3[C@H]2C1, C10H19N3

32
C10H19N3
C -0.32 0.19 3.06
C -0.29 -1.34 2.98
C 0.60 -1.88 1.85
C 0.15 -1.20 0.58
N 0.80 -1.52 -0.69
C 0.17 -0.52 -1.54
N 0.59 -0.44 -2.92
C -0.18 0.65 -3.53
N -0.20 1.94 -2.83
C -0.50 1.84 -1.40
C 0.40 0.78 -0.77
C 0.35 0.32 0.70
C -0.63 0.87 1.72
H 0.66 0.54 3.40
H -1.03 0.50 3.82
H 0.03 -1.75 3.94
H -1.31 -1.70 2.82
H 1.65 -1.66 2.04
H 0.50 -2.97 1.78
H -0.94 -1.37 0.49
H 0.56 -2.45 -1.01
H -0.92 -0.69 -1.58
H 1.58 -0.22 -2.95
H -1.22 0.31 -3.60
H 0.18 0.82 -4.54
H 0.70 2.39 -2.94
H -0.37 2.82 -0.95
H -1.55 1.56 -1.29
H 1.43 1.09 -0.98
H 1.35 0.47 1.11
H -1.66 0.66 1.42
H -0.54 1.95 1.83

Frequencies (harmonic, cm-1): 92, 106, 175, 219, 244, 309, 333, 351, 376, 391, 418, 456, 476, 522, 553, 600, 634, 717, 758, 797, 818, 843, 864, 874, 912, 927, 939, 949, 957, 971, 1018, 1060, 1073, 1078, 1095, 1116, 1116, 1136, 1144, 1164, 1188, 1197, 1209, 1215, 1253, 1263, 1275, 1300, 1314, 1331, 1336, 1346, 1353, 1357, 1372, 1376, 1382, 1395, 1403, 1405, 1413, 1424, 1444, 1478, 1486, 1491, 1493, 1499, 1502, 1506, 1509, 2893, 2901, 3004, 3021, 3022, 3025, 3027, 3033, 3036, 3053, 3072, 3076, 3078, 3086, 3092, 3124, 3483, 3512, 3515
Zero-point energy: 778.5 kJ/mol
Entropy at 298.15 K (vibrations below 60 cm^-1 counted as 60): 415.4 J/(mol K)
Rotational constants (GHz): 1.814, 0.527, 0.431

## C1CC[C@@H]2N[C@@H]3OC[C@@H]3[C@H]2C1, C9H15NO

26
C9H15NO
C -0.30 -1.94 1.39
C -1.53 -1.99 0.47
C -1.29 -1.29 -0.87
C -0.84 0.13 -0.58
N -0.46 0.95 -1.73
C 0.44 1.96 -1.26
O 1.80 1.85 -1.74
C 2.31 1.80 -0.39
C 0.90 1.58 0.16
C 0.44 0.13 0.25
C 0.20 -0.51 1.60
H -0.54 -2.41 2.34
H 0.50 -2.53 0.94
H -1.81 -3.03 0.30
H -2.37 -1.52 0.98
H -0.52 -1.79 -1.44
H -2.21 -1.29 -1.46
H -1.62 0.62 0.02
H -1.25 1.33 -2.23
H 0.07 2.97 -1.44
H 3.02 0.98 -0.25
H 2.77 2.74 -0.10
H 0.57 2.20 1.00
H 1.17 -0.48 -0.30
H 1.12 -0.52 2.20
H -0.54 0.07 2.16

Frequencies (harmonic, cm-1): 92, 121, 191, 252, 295, 329, 389, 437, 462, 491, 506, 561, 622, 767, 804, 837, 850, 872, 876, 907, 925, 953, 966, 982, 1007, 1037, 1066, 1079, 1086, 1115, 1126, 1136, 1148, 1167, 1185, 1226, 1237, 1258, 1267, 1277, 1297, 1314, 1339, 1349, 1358, 1363, 1375, 1384, 1400, 1416, 1422, 1457, 1491, 1492, 1497, 1508, 1530, 2922, 3009, 3020, 3022, 3026, 3034, 3035, 3054, 3072, 3078, 3079, 3086, 3086, 3101, 3578
Zero-point energy: 616.6 kJ/mol
Entropy at 298.15 K (vibrations below 60 cm^-1 counted as 60): 384.6 J/(mol K)
Rotational constants (GHz): 2.325, 0.853, 0.692

## C1CC[C@@H]2N[C@@H]3OC[C@H]3[C@@H]2C1, C9H15NO

26
C9H15NO
C 1.37 0.25 1.79
C 1.30 1.68 1.27
C 0.10 1.82 0.34
C 0.15 0.88 -0.86
N -1.23 0.84 -1.50
C -1.55 -0.55 -1.47
O -2.80 -1.23 -1.10
C -1.94 -2.20 -0.40
C -0.90 -1.06 -0.23
C 0.53 -0.61 -0.46
C 1.57 -0.72 0.64
H 2.19 0.15 2.51
H 0.45 0.02 2.33
H 2.22 1.92 0.73
H 1.22 2.39 2.09
H -0.01 2.85 -0.03
H -0.82 1.61 0.90
H 0.88 1.26 -1.58
H -1.19 1.20 -2.44
H -1.20 -1.08 -2.37
H -1.64 -3.00 -1.07
H -2.43 -2.58 0.49
H -1.32 -0.46 0.57
H 0.91 -1.11 -1.36
H 2.56 -0.52 0.20
H 1.60 -1.75 1.00

Frequencies (harmonic, cm-1): 98, 148, 219, 244, 312, 339, 364, 401, 443, 504, 552, 576, 618, 689, 758, 807, 846, 859, 874, 913, 931, 946, 961, 974, 1013, 1027, 1057, 1080, 1089, 1110, 1116, 1128, 1157, 1167, 1193, 1209, 1231, 1267, 1275, 1286, 1291, 1329, 1346, 1355, 1371, 1376, 1386, 1386, 1408, 1422, 1456, 1466, 1488, 1495, 1499, 1510, 1520, 2954, 3015, 3016, 3027, 3032, 3042, 3044, 3046, 3068, 3068, 3079, 3080, 3090, 3144, 3548
Zero-point energy: 616.9 kJ/mol
Entropy at 298.15 K (vibrations below 60 cm^-1 counted as 60): 382.2 J/(mol K)
Rotational constants (GHz): 2.167, 0.865, 0.722

## C1CC[C@@H]2N[C@@H]3OC[C@H]3[C@H]2C1, C9H15NO

26
C9H15NO
C -0.75 2.30 0.30
C -0.42 1.83 1.73
C 0.69 0.77 1.80
C 0.29 -0.32 0.83
N 1.07 -1.60 0.77
C 0.34 -2.11 -0.38
O 0.67 -3.12 -1.39
C 0.12 -2.17 -2.37
C 0.52 -1.04 -1.39
C 0.23 0.26 -0.62
C -0.99 1.16 -0.70
H -1.61 2.97 0.34
H 0.09 2.90 -0.07
H -0.15 2.69 2.34
H -1.32 1.40 2.17
H 0.78 0.39 2.82
H 1.66 1.19 1.51
H -0.75 -0.58 1.08
H 0.88 -2.13 1.61
H -0.71 -2.29 -0.13
H -0.96 -2.33 -2.48
H 0.63 -2.24 -3.32
H 1.60 -1.02 -1.53
H 1.10 0.90 -0.76
H -1.90 0.61 -0.45
H -1.12 1.57 -1.70

Frequencies (harmonic, cm-1): 131, 147, 206, 285, 304, 353, 385, 390, 445, 465, 523, 569, 641, 738, 789, 808, 836, 855, 872, 917, 938, 946, 971, 995, 1011, 1058, 1073, 1081, 1091, 1112, 1120, 1144, 1159, 1192, 1201, 1229, 1252, 1268, 1276, 1285, 1303, 1327, 1343, 1356, 1372, 1378, 1383, 1407, 1419, 1433, 1460, 1475, 1493, 1494, 1502, 1510, 1522, 2917, 2928, 3022, 3024, 3028, 3034, 3038, 3050, 3067, 3077, 3080, 3085, 3091, 3148, 3493
Zero-point energy: 618.0 kJ/mol
Entropy at 298.15 K (vibrations below 60 cm^-1 counted as 60): 379.3 J/(mol K)
Rotational constants (GHz): 2.503, 0.787, 0.641